Conformers, computed (isolated molecules, atoms numbered as in the SMILES, hydrogens last, ±0.4 kJ/mol)

**C=C[C@@H]1CC[C@H]2NCCC[C@H]12**

| conformer | shape | energy above the lowest (kJ/mol) |
| --- | --- | --- |
| 1 | C1-C2-C3-C4 -124°; C5 on C6 equatorial; C3 on C11 equatorial | 0.0 |
| 2 | C1-C2-C3-C4 10°; C5 on C6 equatorial; C3 on C11 equatorial | 3.4 |
| 3 | C1-C2-C3-C4 -123°; C5 on C6 equatorial; C3 on C11 equatorial | 3.6 |
| 4 | C1-C2-C3-C4 10°; C5 on C6 equatorial; C3 on C11 equatorial | 6.0 |

**C=CCC1=CCCS1(=O)=O**

| conformer | shape | energy above the lowest (kJ/mol) |
| --- | --- | --- |
| 1 | C1-C2-C3-C4 -116°; C2-C3-C4-C5 9° | 0.0 |
| 2 | C1-C2-C3-C4 123°; C2-C3-C4-C5 -103° | 2.6 |
| 3 | C1-C2-C3-C4 -125°; C2-C3-C4-C5 100° | 2.9 |
| 4 | C1-C2-C3-C4 1°; C2-C3-C4-C5 93° | 4.5 |
| 5 | C1-C2-C3-C4 1°; C2-C3-C4-C5 93° | 6.8 |